Reaction energies (computed, gas phase, 298.15 K, machine-learned potential, ±3 kJ/mol)

| reaction | type | heat of reaction (kJ/mol) | ΔG (kJ/mol) |
| --- | --- | --- | --- |
| CC(=O)NN1CC(S(C)(=O)=O)CC1=O + chlorine, ClCl -> CC(=O)NN1CC(Cl)(S(C)(=O)=O)CC1=O + hydrogen chloride, Cl | chlorination of a saturated carbon | -103.4 | -100.2 |
| CPCCl + chlorine, ClCl -> ClCPCCl + hydrogen chloride, Cl | chlorination of a saturated carbon | -106.5 | -104.2 |
| COP(=O)(OC)OC(C)CCC(C)C + methane, C -> isobutane, CC(C)C + CCC(C)OP(=O)(OC)OC | exchange of groups with methane | 6.5 | -2.3 |
| C=Cc1ccc(N(C)C)[nH]1 + nitric acid, O[N+](=O)[O-] -> C=Cc1[nH]c(N(C)C)cc1[N+](=O)[O-] + water, O | nitration of the aromatic ring with nitric acid | -130.7 | -125.8 |